## Reaction enthalpies from bond strengths (calculated, gas phase, 298.15 K, bond dissociation enthalpies in kJ/mol, ±2 kJ/mol)

CC(CCN)C(=O)O + S -> NS + CCC(C)C(=O)O
Broken: N-C in CC(CCN)C(=O)O 363, S-H in S 380
Formed: N-S in NS 279, C-H in CCC(C)C(=O)O 425
ΔH = 743 - 704 = 39 kJ/mol

CCC1CCCCC1=O + OO -> O=C1CCCCC1CO + CO
Broken: C-C in CCC1CCCCC1=O 375, O-O in OO 210
Formed: C-O in O=C1CCCCC1CO 405, C-O in CO 384
ΔH = 585 - 789 = -204 kJ/mol

O=C(S)CCl + Br -> O=C(Br)CCl + S
Broken: C-S in O=C(S)CCl 308, Br-H in Br 365
Formed: C-Br in O=C(Br)CCl 283, S-H in S 380
ΔH = 673 - 663 = 10 kJ/mol

OCc1ccsn1 + N -> NC(O)c1ccsn1 + [H][H]
Broken: C-H in OCc1ccsn1 339, N-H in N 449
Formed: C-N in NC(O)c1ccsn1 314, H-H in [H][H] 435
ΔH = 788 - 749 = 39 kJ/mol